Computed positions (bohr) and forces (hartree/bohr, ±0.00018), distorted molecules. Atoms in the order of the SMILES, hydrogens last

## C#Cc1cccnc1CCO

Energy above the relaxed shape: 0.0175 hartree

C1: at (-0.803, 4.436, 4.953); force (0.0423, -0.1822, -0.1049)
C2: at (-0.321, 2.360, 3.762); force (-0.0249, 0.1075, 0.0620)
C3: at (0.227, 0.064, 2.453); force (-0.0006, 0.0027, 0.0015)
C4: at (0.953, -2.091, 3.780); force (0.0003, -0.0011, 0.0009)
C5: at (1.483, -4.286, 2.454); force (0.0000, 0.0002, 0.0005)
C6: at (1.278, -4.236, -0.156); force (0.0000, 0.0001, -0.0003)
N7: at (0.582, -2.185, -1.457); force (-0.0001, 0.0001, 0.0003)
C8: at (0.046, -0.063, -0.199); force (-0.0001, 0.0002, -0.0016)
C9: at (-0.750, 2.211, -1.710); force (-0.0001, 0.0000, 0.0004)
C10: at (-1.465, 1.603, -4.423); force (0.0000, 0.0005, -0.0003)
O11: at (0.622, 0.800, -5.882); force (-0.0001, -0.0003, 0.0003)
H12: at (-1.167, 6.003, 5.858); force (-0.0168, 0.0725, 0.0418)
H13: at (1.089, -2.022, 5.816); force (0.0000, 0.0000, -0.0002)
H14: at (2.049, -5.994, 3.416); force (0.0000, 0.0001, -0.0001)
H15: at (1.689, -5.902, -1.267); force (0.0000, 0.0000, -0.0001)
H16: at (-2.338, 3.118, -0.751); force (0.0003, -0.0001, -0.0002)
H17: at (0.794, 3.585, -1.706); force (-0.0002, -0.0001, 0.0000)
H18: at (-2.191, 3.304, -5.325); force (0.0001, -0.0002, 0.0000)
H19: at (-2.967, 0.183, -4.444); force (0.0000, 0.0000, 0.0000)
H20: at (1.161, -0.753, -5.095); force (-0.0001, 0.0001, -0.0001)

## N/C=C/C=C=O

Energy above the relaxed shape: 0.0054 hartree

N1: at (2.019, -3.467, -1.667); force (0.0216, 0.0187, 0.0534)
C2: at (0.425, -1.392, -1.459); force (-0.0124, 0.0307, -0.0159)
C3: at (0.148, 0.173, 0.555); force (0.0173, -0.0329, 0.0117)
C4: at (-1.361, 2.425, 0.563); force (-0.0094, 0.0142, -0.0083)
C5: at (-1.681, 3.960, 2.505); force (-0.0006, -0.0055, 0.0004)
O6: at (-2.043, 5.269, 4.237); force (0.0013, 0.0012, -0.0010)
H7: at (1.362, -4.807, -2.728); force (-0.0133, -0.0286, -0.0205)
H8: at (2.556, -4.129, 0.108); force (-0.0053, 0.0045, -0.0253)
H9: at (-0.436, -0.813, -3.302); force (0.0058, -0.0069, 0.0187)
H10: at (1.044, -0.373, 2.381); force (-0.0059, 0.0046, -0.0160)
H11: at (-2.319, 3.020, -1.153); force (0.0010, 0.0002, 0.0027)

## C=C(/C=C/[S@](C)=O)C1CCC1

Energy above the relaxed shape: 0.0484 hartree

C1: at (1.800, 2.508, 3.965); force (0.0010, 0.0002, -0.0006)
C2: at (1.042, 0.822, 2.230); force (0.0000, 0.0012, 0.0024)
C3: at (-1.452, -0.336, 2.494); force (0.0056, -0.0005, -0.0044)
C4: at (-2.403, -2.100, 0.955); force (-0.0179, 0.0063, 0.0177)
S5: at (-5.544, -3.242, 1.878); force (0.1367, -0.1878, -0.2540)
C6: at (-6.900, -2.351, -1.239); force (-0.0040, 0.0051, 0.0176)
O7: at (-6.534, -1.943, 3.719); force (-0.1178, 0.1742, 0.2197)
C8: at (2.645, 0.063, 0.027); force (-0.0007, -0.0004, 0.0005)
C9: at (5.180, 1.399, -0.505); force (0.0004, -0.0005, -0.0002)
C10: at (4.625, 1.121, -3.356); force (0.0005, 0.0005, 0.0001)
C11: at (1.806, 0.822, -2.683); force (-0.0004, -0.0001, -0.0003)
H12: at (0.584, 3.010, 5.528); force (0.0000, 0.0001, 0.0001)
H13: at (3.634, 3.398, 3.868); force (0.0000, 0.0002, 0.0003)
H14: at (-2.631, 0.274, 4.058); force (0.0011, 0.0019, 0.0007)
H15: at (-1.413, -2.913, -0.640); force (-0.0044, -0.0023, 0.0003)
H16: at (-5.908, -3.138, -2.861); force (0.0034, -0.0016, 0.0059)
H17: at (-8.839, -3.032, -1.199); force (-0.0013, 0.0013, -0.0018)
H18: at (-6.850, -0.296, -1.259); force (-0.0019, 0.0017, -0.0042)
H19: at (2.951, -1.982, 0.075); force (0.0000, 0.0004, 0.0000)
H20: at (6.892, 0.549, 0.251); force (-0.0001, 0.0002, -0.0001)
H21: at (5.098, 3.378, 0.051); force (0.0000, 0.0004, 0.0001)
H22: at (5.402, -0.633, -4.100); force (0.0000, 0.0000, -0.0001)
H23: at (5.159, 2.674, -4.591); force (-0.0001, -0.0003, 0.0001)
H24: at (0.683, -0.515, -3.770); force (0.0001, 0.0002, 0.0001)
H25: at (0.844, 2.643, -2.645); force (0.0001, -0.0002, 0.0000)

## CS(=O)(=O)[C@H](O)/C=C\C(F)(F)F

Energy above the relaxed shape: 0.0293 hartree

C1: at (2.908, -1.370, -3.079); force (-0.0259, -0.0542, -0.0652)
S2: at (2.403, 1.261, -1.427); force (0.0106, 0.0059, 0.0275)
O3: at (0.657, 2.860, -2.605); force (-0.0306, 0.0192, -0.0178)
O4: at (4.847, 2.169, -0.827); force (0.0286, 0.0175, 0.0127)
C5: at (1.179, 0.282, 1.598); force (0.0123, -0.0256, 0.0237)
O6: at (3.161, -1.113, 2.900); force (0.0140, 0.0437, -0.0176)
C7: at (-0.997, -1.498, 1.611); force (-0.0309, -0.0065, -0.0430)
C8: at (-3.484, -1.106, 1.043); force (0.0474, 0.0415, 0.0269)
C9: at (-4.639, 1.525, 1.120); force (-0.0209, 0.0099, 0.0033)
F10: at (-5.641, 2.114, -1.176); force (0.0178, 0.0024, 0.0188)
F11: at (-3.155, 3.498, 1.993); force (-0.0163, -0.0343, -0.0231)
F12: at (-6.637, 1.481, 2.720); force (0.0078, -0.0007, -0.0041)
H13: at (4.008, -2.751, -2.107); force (0.0096, -0.0038, 0.0131)
H14: at (3.890, -0.969, -4.943); force (-0.0136, 0.0029, 0.0250)
H15: at (1.021, -2.288, -3.525); force (0.0214, 0.0120, 0.0026)
H16: at (0.817, 2.085, 2.476); force (-0.0024, 0.0061, 0.0045)
H17: at (4.645, 0.070, 2.725); force (-0.0223, -0.0254, 0.0060)
H18: at (-0.403, -3.437, 1.349); force (0.0030, -0.0027, 0.0106)
H19: at (-4.781, -2.629, 0.915); force (-0.0095, -0.0079, -0.0040)

## C#CCC/N=C(\C[Si](C)(C)C)OC

Energy above the relaxed shape: 0.0744 hartree

C1: at (-5.527, -0.302, -5.359); force (0.0007, 0.0032, -0.0022)
C2: at (-5.398, -1.835, -3.680); force (-0.0225, -0.0017, -0.0163)
C3: at (-5.155, -3.670, -1.630); force (-0.0174, 0.0226, -0.0308)
C4: at (-2.794, -2.753, -0.461); force (-0.0078, -0.1518, 0.1134)
N5: at (-2.976, -0.887, 1.327); force (-0.0038, 0.0468, -0.0130)
C6: at (-1.639, 1.006, 0.706); force (0.0035, 0.0299, 0.0090)
C7: at (0.361, 1.257, -1.273); force (-0.0026, 0.0024, -0.0012)
Si8: at (3.643, 0.582, -0.029); force (0.0013, -0.0006, 0.0011)
C9: at (4.489, 2.999, 2.391); force (-0.0006, 0.0001, -0.0005)
C10: at (3.716, -2.634, 1.423); force (0.0001, 0.0009, 0.0002)
C11: at (5.870, 0.737, -2.760); force (-0.0008, -0.0001, -0.0007)
O12: at (-1.869, 3.197, 2.004); force (0.0059, -0.0019, 0.0031)
C13: at (-3.663, 3.184, 4.011); force (0.0001, 0.0002, -0.0002)
H14: at (-5.666, 1.052, -6.834); force (0.0008, 0.0000, 0.0004)
H15: at (-5.114, -5.574, -2.421); force (0.0076, 0.0017, 0.0039)
H16: at (-6.796, -3.535, -0.393); force (0.0046, 0.0011, 0.0035)
H17: at (-1.116, -3.324, -1.304); force (0.0292, 0.0099, -0.0290)
H18: at (-2.598, -4.764, 1.299); force (0.0007, 0.0371, -0.0416)
H19: at (-0.044, 0.026, -2.871); force (0.0009, 0.0011, -0.0003)
H20: at (0.336, 3.199, -1.965); force (0.0002, 0.0001, 0.0006)
H21: at (3.169, 2.952, 3.972); force (0.0000, 0.0000, 0.0001)
H22: at (6.388, 2.673, 3.123); force (0.0002, -0.0001, 0.0001)
H23: at (4.430, 4.898, 1.591); force (0.0000, 0.0000, 0.0001)
H24: at (5.564, -3.006, 2.264); force (-0.0004, 0.0001, -0.0004)
H25: at (2.300, -2.804, 2.912); force (-0.0003, -0.0004, -0.0001)
H26: at (3.352, -4.108, 0.030); force (-0.0001, -0.0006, -0.0002)
H27: at (7.808, 0.383, -2.155); force (0.0001, -0.0001, 0.0002)
H28: at (5.390, -0.672, -4.190); force (0.0002, 0.0004, 0.0003)
H29: at (5.820, 2.591, -3.659); force (0.0001, 0.0000, 0.0000)
H30: at (-3.543, 5.050, 4.855); force (-0.0003, -0.0003, 0.0001)
H31: at (-3.205, 1.729, 5.387); force (0.0001, 0.0001, 0.0004)
H32: at (-5.555, 2.831, 3.288); force (0.0000, -0.0001, -0.0003)

## CC#CBCC(C)=O

Energy above the relaxed shape: 0.1115 hartree

C1: at (-1.121, -5.844, 0.838); force (-0.0412, -0.0108, 0.1039)
C2: at (-0.007, -3.829, -0.303); force (0.0242, 0.0829, -0.0481)
C3: at (0.875, -1.994, -1.413); force (-0.0009, -0.0044, 0.0236)
B4: at (2.107, 0.366, -2.480); force (-0.0190, -0.0196, -0.0242)
C5: at (1.947, 3.109, -1.530); force (-0.0682, -0.1230, 0.1028)
C6: at (0.650, 3.088, 1.098); force (0.1274, 0.0069, -0.0324)
C7: at (-1.907, 3.027, 1.367); force (-0.1684, 0.0395, -0.0118)
O8: at (2.100, 3.129, 2.853); force (0.0080, -0.0007, 0.0340)
H9: at (-3.232, -6.003, 0.763); force (0.0231, 0.0017, -0.0025)
H10: at (-0.467, -5.854, 2.982); force (-0.0227, 0.0078, -0.0339)
H11: at (-0.158, -7.400, 0.347); force (0.0200, -0.0688, -0.0301)
H12: at (2.878, -0.028, -4.517); force (0.0145, 0.0028, -0.0091)
H13: at (3.586, 3.850, -1.749); force (0.1203, 0.0481, 0.0131)
H14: at (1.045, 4.174, -2.649); force (-0.0858, 0.0719, -0.0968)
H15: at (-2.622, 5.208, 0.515); force (0.0163, -0.0623, 0.0197)
H16: at (-2.686, 3.075, 3.401); force (0.0206, -0.0064, -0.0324)
H17: at (-3.088, 1.524, 0.164); force (0.0317, 0.0344, 0.0243)

## C=C/C=C/C=N\c1ccccc1

Energy above the relaxed shape: 0.2353 hartree

C1: at (3.190, 8.265, 0.178); force (-0.0931, -0.0761, -0.0791)
C2: at (2.608, 5.647, 0.456); force (-0.1436, 0.2086, -0.2096)
C3: at (0.508, 4.927, -0.930); force (-0.0704, -0.1263, -0.0168)
C4: at (-0.683, 2.419, -0.912); force (0.0902, 0.1088, 0.0482)
C5: at (-2.481, 1.136, -2.170); force (-0.0556, 0.1270, -0.1081)
N6: at (-3.055, -1.051, -2.461); force (-0.0303, -0.0849, -0.0002)
C7: at (-1.936, -2.630, -0.803); force (0.0355, -0.0475, -0.0289)
C8: at (-3.177, -3.694, 1.033); force (0.0227, -0.0867, 0.0885)
C9: at (-2.078, -5.701, 2.431); force (0.0211, -0.0275, 0.0261)
C10: at (0.358, -6.825, 2.011); force (-0.0139, 0.0062, -0.0161)
C11: at (1.679, -5.904, -0.195); force (-0.0489, 0.0427, 0.0371)
C12: at (0.320, -3.769, -1.397); force (0.0834, 0.0035, -0.0648)
H13: at (2.443, 9.548, -1.310); force (-0.0016, -0.0157, 0.0153)
H14: at (4.623, 8.869, 1.095); force (0.0969, 0.0462, 0.0666)
H15: at (3.576, 5.156, 1.674); force (0.1556, -0.1280, 0.2124)
H16: at (-0.388, 5.967, -2.303); force (-0.0062, 0.0467, -0.0253)
H17: at (0.390, 1.534, 0.374); force (0.0290, -0.0540, 0.0491)
H18: at (-3.521, 2.152, -3.705); force (0.0084, 0.0181, 0.0153)
H19: at (-4.755, -3.385, 2.019); force (-0.0727, 0.0367, 0.0116)
H20: at (-3.161, -6.421, 4.135); force (0.0127, 0.0104, -0.0247)
H21: at (1.081, -8.409, 3.307); force (-0.0109, 0.0289, -0.0247)
H22: at (3.677, -6.401, -0.317); force (-0.0091, 0.0039, -0.0184)
H23: at (1.026, -2.621, -3.275); force (0.0006, -0.0410, 0.0463)

## FC(F)[C@H]1CC[C@@H]([C@@H]2CO2)C1

Energy above the relaxed shape: 0.2620 hartree

F1: at (-6.586, -0.627, -0.281); force (0.0220, -0.0063, 0.0233)
C2: at (-4.876, -0.264, 1.712); force (-0.0821, 0.4137, -0.2156)
F3: at (-6.184, 1.492, 3.329); force (0.0208, -0.0343, -0.0162)
C4: at (-2.393, 1.259, 0.645); force (-0.0781, -0.0187, 0.1013)
C5: at (-0.498, 1.687, 3.057); force (-0.0205, 0.1271, -0.1250)
C6: at (1.934, 2.019, 1.276); force (-0.0480, 0.1053, 0.0218)
C7: at (1.611, 0.815, -1.138); force (-0.0960, 0.0264, -0.0516)
C8: at (3.612, -0.719, -1.684); force (-0.0108, -0.1935, -0.0388)
C9: at (3.217, -3.420, -3.132); force (0.1531, 0.0434, 0.0503)
O10: at (3.889, -3.220, -0.241); force (-0.0296, 0.0216, -0.0565)
C11: at (-0.996, -0.413, -0.900); force (-0.0110, -0.0080, -0.1318)
H12: at (-4.558, -1.590, 2.463); force (0.0728, -0.3383, 0.1921)
H13: at (-3.207, 3.022, -0.196); force (0.0167, -0.0158, 0.0043)
H14: at (-0.626, 0.173, 4.129); force (0.0041, -0.0684, 0.0574)
H15: at (-1.137, 3.595, 3.852); force (0.0156, -0.0351, 0.0027)
H16: at (2.442, 4.113, 0.810); force (-0.0123, -0.0318, 0.0237)
H17: at (3.422, 1.223, 2.041); force (0.0778, -0.0324, 0.0491)
H18: at (1.298, 1.936, -2.858); force (0.0115, 0.0187, 0.0103)
H19: at (5.339, -0.100, -1.908); force (0.0852, 0.0412, -0.0136)
H20: at (1.513, -4.095, -3.644); force (-0.0576, -0.0206, -0.0084)
H21: at (5.155, -4.466, -4.276); force (-0.0656, 0.0389, 0.0348)
H22: at (-2.247, -0.796, -2.904); force (0.0409, 0.0181, 0.0434)
H23: at (-0.495, -2.252, -0.578); force (-0.0089, -0.0513, 0.0431)